Geometry and vibrations of CO[C@H]1C[C@H](NC(=O)c2ccccc2)S[C@@]2(S(N)(=O)=O)CCN[C@@H]12, C15H21N3O4S2, calculated (gas phase, Å, at the energy minimum)

45
CO[C@H]1C[C@H](NC(=O)c2ccccc2)S[C@@]2(S(N)(=O)=O)CCN[C@@H]12
H -2.96 -1.10 -3.12
C -0.15 1.46 3.36
C 0.72 -1.68 -0.67
C -0.55 1.77 4.66
H 3.20 -2.63 -1.37
H -2.01 0.24 -3.78
H 1.95 -3.40 -2.39
H 2.17 -0.59 -1.87
O 1.35 -2.93 -0.45
C -0.36 -1.77 -1.75
H -3.24 1.63 -0.53
H -0.15 2.95 6.41
H 0.80 -1.22 -3.31
H -4.45 0.53 -0.97
H -1.57 -2.69 -4.07
C 1.45 1.84 1.41
C 1.27 3.34 4.85
H -1.00 -2.62 -1.51
H -1.40 1.27 5.09
O 2.52 2.26 1.02
H 1.71 1.60 -1.04
H 2.69 -4.30 -1.04
S -2.54 -0.49 -0.58
S -0.36 1.04 -1.93
O -1.90 -0.21 0.67
C 1.67 3.04 3.55
C -1.28 -0.52 -1.87
C 1.69 -0.54 -0.89
N 0.62 1.11 0.61
C -1.95 -0.71 -3.25
H 2.48 -0.59 -0.14
C 2.35 -3.32 -1.38
C 0.96 2.10 2.80
C 1.01 0.82 -0.74
H 1.82 4.07 5.42
H 0.19 -1.49 0.27
C -1.04 -1.74 -3.96
C 0.16 2.71 5.40
H -0.74 -1.42 -4.95
H -0.27 0.79 0.93
H 2.53 3.51 3.10
O -3.34 -1.66 -0.71
H -0.71 0.72 2.82
N 0.13 -1.96 -3.11
N -3.47 0.78 -1.02

Harmonic vibrations (cm^-1): 12, 23, 39, 45, 63, 80, 90, 106, 129, 153, 158, 175, 181, 204, 207, 211, 235, 261, 267, 287, 304, 330, 335, 366, 389, 404, 408, 420, 440, 456, 487, 512, 533, 555, 568, 605, 624, 630, 645, 657, 690, 703, 707, 719, 736, 795, 815, 851, 862, 865, 900, 915, 936, 948, 951, 960, 973, 994, 998, 1013, 1016, 1018, 1049, 1053, 1083, 1088, 1101, 1106, 1108, 1139, 1158, 1166, 1174, 1182, 1187, 1193, 1207, 1216, 1236, 1255, 1264, 1274, 1298, 1320, 1324, 1330, 1341, 1358, 1362, 1373, 1374, 1382, 1418, 1430, 1475, 1480, 1481, 1491, 1504, 1510, 1516, 1524, 1530, 1563, 1584, 1629, 1652, 1720, 3021, 3043, 3049, 3066, 3072, 3078, 3083, 3100, 3102, 3121, 3137, 3143, 3180, 3187, 3197, 3206, 3215, 3498, 3539, 3606, 3657
Zero-point energy: 960 kJ/mol
Entropy at 298.15 K (vibrations below 60 cm^-1 counted as 60): 661.2 J/(mol K)
Rotational constants (GHz): 0.349, 0.140, 0.121